**Calculated interaction energies (isolated molecules, molecules kept rigid in the shapes that they have in contact, zero with the same shapes far apart, machine-learned potential, ±0.1 kcal/mol)**

O/C=C/Cl and c1cnc[nH]1, H···N

distance (Å): energy (kcal/mol)
1.41: -5.3
1.61: -11.2
1.81: -12.4
2.01: -11.8
2.21: -10.4
2.51: -8.2
2.81: -6.3
3.31: -4.1
3.81: -2.7
4.81: -1.4
5.81: -0.7
7.81: -0.3

C/N=C/C(C)=O and benzene (c1ccccc1), C···C

2.90: -2.0
3.10: -4.1
3.30: -4.6
3.50: -4.3
3.70: -3.8
4.00: -2.9
4.30: -2.2
4.80: -1.3
5.30: -0.8
6.30: -0.3
7.30: -0.2
9.30: -0.1